Calculated positions (Å), relaxed molecules. Atoms in no particular order

Positions:
H1 -0.565 1.138 -1.644
N2 2.388 -0.479 0.913
C3 0.545 -0.985 -0.573
H4 1.836 0.267 1.316
H5 -1.290 2.882 0.731
H6 2.082 -2.330 0.003
H7 -0.085 -1.780 -0.986
H8 -1.786 -0.100 -1.352
H9 -3.089 2.554 -0.838
Si10 -2.171 1.880 0.103
C11 1.490 -1.538 0.462
H12 -2.957 1.193 1.143
H13 1.112 -0.521 -1.387
H14 3.002 -0.819 1.639
H15 0.896 -1.986 1.267
O16 -0.267 -0.010 0.059
C17 -1.138 0.634 -0.854

Bonds of each atom but hydrogen, with their lengths:
N2: H4 1.012, C11 1.460, H14 1.010
C3: H7 1.095, C11 1.507, H13 1.095, O16 1.418
Si10: H5 1.475, H9 1.477, H12 1.474, C17 1.880
C11: N2 1.460, C3 1.507, H6 1.090, H15 1.096
O16: C3 1.418, C17 1.417
C17: H1 1.098, H8 1.098, Si10 1.880, O16 1.417

SMILES: NCCOC[SiH3]

Atoms in the order of the SMILES: N2, C11, C3, O16, C17, Si10

Positions:
H1 4.280 0.645 -1.974
H2 -1.857 1.696 0.314
H3 -3.349 -0.906 2.585
O4 -3.664 -0.421 0.618
C5 -3.129 -0.088 1.906
O6 -3.027 -0.243 -1.518
H7 3.861 -1.018 -2.398
H8 -3.599 0.832 2.255
H9 -1.208 0.795 2.428
H10 0.702 -2.114 2.302
H11 3.439 0.301 -3.482
H12 2.535 2.207 -1.156
C13 -1.631 0.092 1.707
C14 0.039 -0.729 -1.088
H15 0.952 -0.516 1.573
C16 0.604 1.529 -0.521
C17 2.197 0.171 -1.737
C18 1.840 1.378 -1.138
H19 0.348 2.476 -0.063
C20 0.333 -1.094 2.260
C21 -1.594 0.634 0.267
C22 3.519 0.015 -2.432
C23 -0.307 0.476 -0.481
C24 1.275 -0.876 -1.704
C25 -2.802 -0.052 -0.361
H26 1.529 -1.821 -2.167
H27 0.386 -0.650 3.259
H28 -0.659 -1.555 -1.079
O29 -1.014 -1.167 1.826

Bonds of each atom but hydrogen, with their lengths:
O4: C5 1.434, C25 1.356
C5: H3 1.086, O4 1.434, H8 1.090, C13 1.522
O6: C25 1.194
C13: C5 1.522, H9 1.092, C21 1.539, O29 1.407
C14: C23 1.393, C24 1.389, H28 1.081
C16: C18 1.390, H19 1.083, C23 1.393
C17: C18 1.394, C22 1.502, C24 1.395
C18: H12 1.082, C16 1.390, C17 1.394
C20: H10 1.086, H15 1.091, H27 1.095, O29 1.417
C21: H2 1.095, C13 1.539, C23 1.497, C25 1.525
C22: H1 1.089, H7 1.089, H11 1.091, C17 1.502
C23: C14 1.393, C16 1.393, C21 1.497
C24: C14 1.389, C17 1.395, H26 1.083
C25: O4 1.356, O6 1.194, C21 1.525
O29: C13 1.407, C20 1.417

Double bond: O6=C25
Aromatic bonds: C14:C23, C14:C24, C16:C18, C16:C23, C17:C18, C17:C24

SMILES: CO[C@@H]1COC(=O)[C@@H]1c1ccc(C)cc1

Atoms in the order of the SMILES: C20, O29, C13, C5, O4, C25, O6, C21, C23, C16, C18, C17, C22, C24, C14

Positions:
H1 3.034 1.305 1.067
H2 -1.166 -0.399 0.105
H3 -0.955 -4.100 -0.809
C4 2.142 1.880 0.857
C5 -1.087 1.895 -2.225
H6 -0.061 3.133 0.532
C7 -0.720 1.978 -1.080
H8 0.673 -2.849 0.622
C9 0.884 -0.183 0.589
C10 -1.206 -3.100 -0.479
C11 -0.263 2.086 0.307
H12 1.802 -0.717 0.813
O13 -1.424 -2.960 0.922
C14 0.978 1.273 0.590
H15 -1.408 1.823 -3.234
C16 -0.253 -2.357 0.349
H17 -1.895 -2.547 -1.106
H18 -1.070 1.768 0.971
H19 2.227 2.957 0.868
C20 -0.228 -0.887 0.341

Bonds of each atom but hydrogen, with their lengths:
C4: H1 1.082, C14 1.340, H19 1.080
C5: C7 1.205, H15 1.061
C7: C5 1.205, C11 1.464
C9: H12 1.085, C14 1.459, C20 1.339
C10: H3 1.083, O13 1.425, C16 1.465, H17 1.083
C11: H6 1.090, C7 1.464, C14 1.510, H18 1.092
O13: C10 1.425, C16 1.436
C14: C4 1.340, C9 1.459, C11 1.510
C16: H8 1.084, C10 1.465, O13 1.436, C20 1.470
C20: H2 1.083, C9 1.339, C16 1.470

Double bonds: C4=C14, C9=C20
Triple bond: C5#C7

SMILES: C#CCC(=C)/C=C/[C@@H]1CO1

Atoms in the order of the SMILES: C5, C7, C11, C14, C4, C9, C20, C16, C10, O13

Positions:
C1 1.751 -0.250 0.611
C2 0.374 -0.875 0.597
H3 1.755 0.563 1.335
H4 1.435 1.042 -1.102
O5 -0.673 1.293 0.671
O6 -1.754 -0.422 -0.300
H7 2.114 -0.540 -1.510
H8 0.294 -1.692 -0.114
Br9 -0.042 -1.681 2.327
H10 -2.544 1.312 -1.123
C11 2.125 0.265 -0.774
H12 -3.247 0.820 0.428
C13 -2.859 0.463 -0.523
C14 -0.721 0.136 0.342
H15 -3.602 -0.126 -1.047
H16 3.126 0.694 -0.763
H17 2.467 -1.000 0.944

Bonds of each atom but hydrogen, with their lengths:
C1: C2 1.512, H3 1.089, C11 1.524, H17 1.089
C2: C1 1.512, H8 1.086, Br9 1.953, C14 1.512
O5: C14 1.204
O6: C13 1.433, C14 1.338
Br9: C2 1.953
C11: C1 1.524, H4 1.090, H7 1.091, H16 1.089
C13: O6 1.433, H10 1.086, H12 1.087, H15 1.083
C14: C2 1.512, O5 1.204, O6 1.338

Double bond: O5=C14

SMILES: CC[C@@H](Br)C(=O)OC

Atoms in the order of the SMILES: C11, C1, C2, Br9, C14, O5, O6, C13

Positions:
C1 -0.554 0.651 1.667
C2 -2.119 4.080 1.408
C3 -1.321 2.852 1.085
H4 -0.571 -0.198 2.336
C5 -0.860 -2.163 0.176
C6 1.175 -2.772 -1.089
O7 -0.270 -1.055 -1.828
H8 1.482 -2.313 -3.154
C9 0.238 0.609 0.518
N10 -1.724 -2.527 0.852
C11 0.236 1.710 -0.342
H12 -0.790 -0.286 -1.571
H13 1.896 -4.711 -0.749
H14 0.521 -4.167 0.361
H15 2.643 -1.548 -2.090
F16 -1.379 4.992 2.056
H17 1.920 -0.332 -0.402
H18 1.389 -1.112 1.090
F19 -2.586 4.675 0.305
H20 2.767 -3.280 -2.411
F21 -3.169 3.805 2.189
C22 1.046 -0.613 0.185
C23 -1.328 1.766 1.953
C24 -0.539 2.828 -0.063
C25 2.070 -2.461 -2.250
C26 0.253 -1.646 -0.656
C27 1.196 -3.943 -0.453
H28 -0.535 3.676 -0.733
H29 -1.941 1.789 2.843
H30 0.854 1.693 -1.231

Bonds of each atom but hydrogen, with their lengths:
C1: H4 1.081, C9 1.396, C23 1.387
C2: C3 1.500, F16 1.341, F19 1.337, F21 1.337
C3: C2 1.500, C23 1.390, C24 1.389
C5: N10 1.156, C26 1.483
C6: C25 1.499, C26 1.518, C27 1.333
O7: H12 0.963, C26 1.413
C9: C1 1.396, C11 1.397, C22 1.502
N10: C5 1.156
C11: C9 1.397, C24 1.389, H30 1.083
F16: C2 1.341
F19: C2 1.337
F21: C2 1.337
C22: C9 1.502, H17 1.090, H18 1.089, C26 1.550
C23: C1 1.387, C3 1.390, H29 1.081
C24: C3 1.389, C11 1.389, H28 1.081
C25: C6 1.499, H8 1.089, H15 1.090, H20 1.087
C26: C5 1.483, C6 1.518, O7 1.413, C22 1.550
C27: C6 1.333, H13 1.080, H14 1.081

Double bond: C6=C27
Triple bond: C5#N10
Aromatic bonds: C1:C9, C1:C23, C3:C23, C3:C24, C9:C11, C11:C24

SMILES: C=C(C)[C@@](O)(C#N)Cc1ccc(C(F)(F)F)cc1

Atoms in the order of the SMILES: C27, C6, C25, C26, O7, C5, N10, C22, C9, C1, C23, C3, C2, F16, F21, F19, C24, C11

Positions:
H1 1.383 -2.275 -1.980
C2 0.202 1.759 0.727
H3 -1.244 0.175 0.869
C4 0.447 -2.590 -1.541
C5 -0.302 0.432 0.397
H6 1.746 3.249 0.496
H7 -1.481 -2.178 0.986
C8 -1.539 -2.201 -0.104
H9 -1.798 -3.211 -0.411
C10 -0.238 -1.779 -0.719
H11 -0.073 3.571 1.782
H12 -2.347 -1.533 -0.402
H13 0.084 -3.578 -1.787
H14 1.235 -0.204 -0.890
F15 1.463 2.263 -1.205
H16 -1.400 2.301 1.992
C17 0.295 -0.457 -0.416
F18 2.528 1.422 0.503
C19 -0.459 2.590 1.545
C20 1.500 2.245 0.156

Bonds of each atom but hydrogen, with their lengths:
C2: C5 1.457, C19 1.340, C20 1.499
C4: H1 1.081, C10 1.343, H13 1.081
C5: C2 1.457, H3 1.085, C17 1.345
C8: H7 1.092, H9 1.087, C10 1.500, H12 1.090
C10: C4 1.343, C8 1.500, C17 1.457
F15: C20 1.362
C17: C5 1.345, C10 1.457, H14 1.083
F18: C20 1.362
C19: C2 1.340, H11 1.081, H16 1.081
C20: C2 1.499, H6 1.088, F15 1.362, F18 1.362

Double bonds: C2=C19, C4=C10, C5=C17

SMILES: C=C(C)/C=C/C(=C)C(F)F

Atoms in the order of the SMILES: C4, C10, C8, C17, C5, C2, C19, C20, F18, F15

Positions:
C1 -1.170 -1.903 0.196
H2 -1.355 -2.952 -0.002
H3 0.317 -1.856 -1.269
N4 3.025 2.133 -0.808
H5 -0.316 0.733 0.334
H6 1.665 0.055 -1.891
H7 1.396 2.596 -1.996
C8 1.142 0.662 -1.159
C9 -0.216 -1.277 -0.525
H10 3.352 3.090 -0.805
H11 -1.843 -0.250 1.471
Br12 -3.976 -1.234 3.241
H13 3.235 1.744 0.102
H14 -3.115 -3.037 1.719
C15 -1.983 -1.294 1.229
C16 1.583 2.084 -1.049
H17 0.984 2.589 -0.283
C18 0.182 0.111 -0.401
C19 -2.908 -1.993 1.895

Bonds of each atom but hydrogen, with their lengths:
C1: H2 1.083, C9 1.350, C15 1.449
N4: H10 1.011, H13 1.012, C16 1.463
C8: H6 1.085, C16 1.493, C18 1.342
C9: C1 1.350, H3 1.083, C18 1.449
Br12: C19 1.878
C15: C1 1.449, H11 1.081, C19 1.337
C16: N4 1.463, H7 1.093, C8 1.493, H17 1.096
C18: H5 1.084, C8 1.342, C9 1.449
C19: Br12 1.878, H14 1.079, C15 1.337

Double bonds: C1=C9, C8=C18, C15=C19

SMILES: NC/C=C/C=C\C=C\Br

Atoms in the order of the SMILES: N4, C16, C8, C18, C9, C1, C15, C19, Br12

Positions:
O1 2.355 0.060 -1.855
C2 2.805 -2.105 -2.150
C3 3.202 -0.841 -2.423
O4 -1.037 -1.752 0.114
H5 3.287 -3.009 -2.475
C6 -2.441 0.131 1.904
H7 -0.420 -0.334 2.426
H8 1.002 -2.775 -0.960
H9 1.292 2.086 -0.055
H10 4.025 -0.427 -2.976
C11 0.366 0.150 -0.504
C12 -0.601 -0.654 0.356
H13 1.707 0.786 1.059
C14 0.898 1.215 0.463
C15 -0.944 0.162 1.602
C16 -3.841 1.309 -0.037
H17 -2.637 0.626 2.857
C18 1.392 -0.659 -1.204
H19 -2.757 -0.908 2.000
C20 -3.228 0.774 0.852
H21 -0.273 0.655 -1.242
C22 1.619 -1.988 -1.353
H23 -0.042 2.044 2.266
H24 -4.400 1.769 -0.813
C25 -0.312 1.529 1.347
H26 -1.017 2.158 0.799

Bonds of each atom but hydrogen, with their lengths:
O1: C3 1.361, C18 1.367
C2: C3 1.353, H5 1.075, C22 1.434
C3: O1 1.361, C2 1.353, H10 1.074
O4: C12 1.206
C6: C15 1.527, H17 1.092, H19 1.090, C20 1.463
C11: C12 1.524, C14 1.534, C18 1.482, H21 1.099
C12: O4 1.206, C11 1.524, C15 1.528
C14: H9 1.087, C11 1.534, H13 1.093, C25 1.531
C15: C6 1.527, H7 1.095, C12 1.528, C25 1.527
C16: C20 1.205, H24 1.061
C18: O1 1.367, C11 1.482, C22 1.356
C20: C6 1.463, C16 1.205
C22: C2 1.434, H8 1.074, C18 1.356
C25: C14 1.531, C15 1.527, H23 1.088, H26 1.092

Double bond: O4=C12
Triple bond: C16#C20
Aromatic bonds: O1:C3, O1:C18, C2:C3, C2:C22, C18:C22

SMILES: C#CC[C@@H]1CC[C@@H](c2ccco2)C1=O

Atoms in the order of the SMILES: C16, C20, C6, C15, C25, C14, C11, C18, C22, C2, C3, O1, C12, O4